Conformers, calculated (isolated molecules, atoms numbered as in the SMILES, hydrogens last, from a machine-learned potential, ±0.4 kJ/mol)

CCOCc1cc(C(=O)OC2CCCC2)c(Br)c2[nH]nc(F)c12

| conformer | shape | ΔE (kJ/mol) |
| --- | --- | --- |
| 1 | C1-C2-O3-C4 -180°; C2-O3-C4-C5 -179°; O3-C4-C5-C6 0°; C6-C7-C8-O9 152°; C7-C8-O10-C11 179° | 0.0 |
| 2 | C1-C2-O3-C4 180°; C2-O3-C4-C5 -170°; O3-C4-C5-C6 -114°; C6-C7-C8-O9 -38°; C7-C8-O10-C11 178° | 0.3 |
| 3 | C1-C2-O3-C4 -177°; C2-O3-C4-C5 -70°; O3-C4-C5-C6 113°; C6-C7-C8-O9 -36°; C7-C8-O10-C11 178° | 0.4 |
| 4 | C1-C2-O3-C4 -175°; C2-O3-C4-C5 80°; O3-C4-C5-C6 15°; C6-C7-C8-O9 -35°; C7-C8-O10-C11 -178° | 0.7 |
| 5 | C1-C2-O3-C4 180°; C2-O3-C4-C5 -170°; O3-C4-C5-C6 -114°; C6-C7-C8-O9 158°; C7-C8-O10-C11 -180° | 2.6 |

CCOCc1cc(/N=C\C2CCCC2)ccc1Cc1ccccc1

| conformer | shape | ΔE (kJ/mol) |
| --- | --- | --- |
| 1 | C1-C2-O3-C4 178°; C2-O3-C4-C5 67°; O3-C4-C5-C6 -124°; C6-C7-N8-C9 -72°; N8-C9-C10-C11 113° | 0.0 |
| 2 | C1-C2-O3-C4 178°; C2-O3-C4-C5 -178°; O3-C4-C5-C6 -124°; C6-C7-N8-C9 117°; N8-C9-C10-C11 -126° | 1.8 |
| 3 | C1-C2-O3-C4 177°; C2-O3-C4-C5 -76°; O3-C4-C5-C6 -22°; C6-C7-N8-C9 -89°; N8-C9-C10-C11 129° | 4.7 |
| 4 | C1-C2-O3-C4 -72°; C2-O3-C4-C5 -172°; O3-C4-C5-C6 -122°; C6-C7-N8-C9 -93°; N8-C9-C10-C11 -118° | 8.5 |
| 5 | C1-C2-O3-C4 179°; C2-O3-C4-C5 -179°; O3-C4-C5-C6 -112°; C6-C7-N8-C9 -109°; N8-C9-C10-C11 129° | 8.8 |

CCOCc1cc(OC(F)(F)F)nc(S(C)(=O)=O)n1

| conformer | shape | ΔE (kJ/mol) |
| --- | --- | --- |
| 1 | C1-C2-O3-C4 180°; C2-O3-C4-C5 180°; O3-C4-C5-C6 0°; C6-C7-O8-C9 179°; C7-O8-C9-F10 -179° | 0.0 |
| 2 | C1-C2-O3-C4 179°; C2-O3-C4-C5 178°; O3-C4-C5-C6 -3°; C6-C7-O8-C9 0°; C7-O8-C9-F10 -180° | 6.3 |
| 3 | C1-C2-O3-C4 73°; C2-O3-C4-C5 175°; O3-C4-C5-C6 0°; C6-C7-O8-C9 179°; C7-O8-C9-F10 -61° | 7.5 |

CCOCc1cc2ccc(NN)cc2c2c([P@](C)CCN)snc12

| conformer | shape | ΔE (kJ/mol) |
| --- | --- | --- |
| 1 | C1-C2-O3-C4 -69°; C2-O3-C4-C5 -171°; O3-C4-C5-C6 3°; C9-C10-N11-N12 166°; C10-N11-N12-H36 -32°; hydrogen bond N12-H···N21 2.23 Å | 0.0 |
| 2 | C1-C2-O3-C4 -78°; C2-O3-C4-C5 179°; O3-C4-C5-C6 -1°; C9-C10-N11-N12 169°; C10-N11-N12-H36 -36°; hydrogen bond N12-H···N21 2.21 Å | 4.6 |
| 3 | C1-C2-O3-C4 -177°; C2-O3-C4-C5 81°; O3-C4-C5-C6 14°; C9-C10-N11-N12 162°; C10-N11-N12-H36 -36° | 4.9 |
| 4 | C1-C2-O3-C4 -176°; C2-O3-C4-C5 80°; O3-C4-C5-C6 16°; C9-C10-N11-N12 -156°; C10-N11-N12-H36 -86° | 7.7 |
| 5 | C1-C2-O3-C4 178°; C2-O3-C4-C5 68°; O3-C4-C5-C6 -108°; C9-C10-N11-N12 160°; C10-N11-N12-H36 -35° | 16.2 |

CCOCc1cc2cccnc2cc1Cc1ncon1

| conformer | shape | ΔE (kJ/mol) |
| --- | --- | --- |
| 1 | C1-C2-O3-C4 -179°; C2-O3-C4-C5 -174°; O3-C4-C5-C6 -111°; C13-C14-C15-C16 -97°; C14-C15-C16-N17 68° | 0.0 |
| 2 | C1-C2-O3-C4 177°; C2-O3-C4-C5 68°; O3-C4-C5-C6 -112°; C13-C14-C15-C16 -91°; C14-C15-C16-N17 72° | 0.0 |
| 3 | C1-C2-O3-C4 -177°; C2-O3-C4-C5 -177°; O3-C4-C5-C6 -91°; C13-C14-C15-C16 114°; C14-C15-C16-N17 -55° | 0.2 |
| 4 | C1-C2-O3-C4 -174°; C2-O3-C4-C5 -64°; O3-C4-C5-C6 122°; C13-C14-C15-C16 -61°; C14-C15-C16-N17 -60° | 0.9 |
| 5 | C1-C2-O3-C4 177°; C2-O3-C4-C5 -177°; O3-C4-C5-C6 -116°; C13-C14-C15-C16 -105°; C14-C15-C16-N17 -175° | 4.1 |

CCOCc1ccc(C(F)F)c(/C=N/O)n1

| conformer | shape | ΔE (kJ/mol) |
| --- | --- | --- |
| 1 | C1-C2-O3-C4 180°; C2-O3-C4-C5 -179°; O3-C4-C5-C6 0°; C7-C8-C9-F10 -20°; C8-C12-C13-N14 7° | 0.0 |
| 2 | C1-C2-O3-C4 -177°; C2-O3-C4-C5 78°; O3-C4-C5-C6 22°; C7-C8-C9-F10 -95°; C8-C12-C13-N14 -8° | 1.9 |
| 3 | C1-C2-O3-C4 -73°; C2-O3-C4-C5 -174°; O3-C4-C5-C6 4°; C7-C8-C9-F10 -22°; C8-C12-C13-N14 8° | 5.1 |